Reaction enthalpies from bond strengths, computed (gas phase, 298.15 K, bond dissociation enthalpies in kJ/mol, machine-learned potential, ±2 kJ/mol)

C#Cc1cnncn1 + water, O -> hydroxyacetylene, C#CO + c1cnncn1; broken C-C in C#Cc1cnncn1 546.0, O-H in water, O 496.4; formed C-O in hydroxyacetylene, C#CO 512.3, C-H in c1cnncn1 440.6; ΔH 1042.4 - 952.9 = 89.5 kJ/mol